Computed torsional profiles of CSC(=O)CBr (gas phase, the rest relaxed at each angle, atoms numbered as in the SMILES, hydrogens last, ±0.1 kcal/mol)

C1-S2-C3-O4 angle (degrees): energy (kcal/mol)
-150: 5.6
-120: 10.2
-90: 11.7
-60: 7.8
-30: 2.4
0: 0.0
30: 2.4
60: 7.8
90: 11.7
120: 10.2
150: 5.6
180: 3.8